# Computed isomers (gas phase, 298.15 K)

## C9H12N2S (±0.5 kcal/mol)

isomer	relative enthalpy (kcal/mol)
c1nc2c([nH]1)CC[C@H]1CCS[C@@H]21	0.0
CNC(=S)NCc1ccccc1	5.2
c1nc2c(s1)[C@H]1NCC[C@H]1CC2	8.7
c1[nH]nc2c1C[C@H]1SCCC[C@@H]21	21.2
C1CC[C@H]2c3snnc3C[C@H]2C1	24.6
CSc1nccc(C2CCC2)n1	25.4
CN(/C=C/S)Cc1ccncc1	34.1
CN1CC[C@H]1Sc1cccnc1	39.7
CS[N@]1C[C@H]1c1ccc(N)cc1	41.2
C#Cc1sc(NC)nc1C(C)C	43.8
C#Cc1nc([C@H](N)C(C)C)cs1	47.6
N#C[C@]12CS[C@H]1CN[C@@H]1C[C@@H]1C2	53.4

## C10H20O3S (±0.2 kcal/mol)

isomer	relative enthalpy (kcal/mol)
CC(C)[C@H]1CCC[C@H](OS(C)(=O)=O)C1	0.0
CC(C)[C@H]1CCC[C@@H](OS(C)(=O)=O)C1	0.3

## C7H11NO2 (±0.5 kcal/mol)

isomer	relative enthalpy (kcal/mol)
CC[C@H](C=O)/C=C/C(N)=O	0.0
NC(=O)CC(=O)CC1CC1	1.7
C=CC/C=N/CCC(=O)O	7.9
CCCC(=C=O)NC(C)=O	8.0
N/C=C(\CC(=O)O)C1CC1	9.9
O=C[C@H]1CC[C@H](C=O)NC1	10.5
CCc1oncc1[C@H](C)O	26.2
C=C(/C=C/C(C)C)[N+](=O)[O-]	78.4

## C11H11N3O4 (±0.3 kcal/mol)

isomer	relative enthalpy (kcal/mol)
CC(=O)N[C@H]1C(=O)N[C@H]1c1ccc([N+](=O)[O-])cc1	0.0
CC(=O)N[C@H]1C(=O)N[C@@H]1c1ccc([N+](=O)[O-])cc1	0.2

## C16H22BrFN2OS (±0.3 kcal/mol)

isomer	relative enthalpy (kcal/mol)
CC(C)[C@](C)([C@@H]1CCSC1)[C@H](F)C(=O)Nc1ncccc1Br	0.0
CC(C)[C@](C)([C@@H]1CCSC1)[C@@H](F)C(=O)Nc1ncccc1Br	0.2
CC(C)[C@](C)([C@H]1CCSC1)[C@H](F)C(=O)Nc1ncccc1Br	0.4
CC(C)[C@](C)([C@H]1CCSC1)[C@@H](F)C(=O)Nc1ncccc1Br	0.5

## C6H13BN2O4S (±0.2 kcal/mol)

isomer	relative enthalpy (kcal/mol)
C[C@H](N)[C@@]1(B(O)O)CS[C@@H]([N+](=O)[O-])C1	0.0
C[C@H](N)[C@@]1(B(O)O)CS[C@H]([N+](=O)[O-])C1	2.5
C[C@H](N)[C@]1(B(O)O)CS[C@H]([N+](=O)[O-])C1	4.4
C[C@H](N)[C@]1(B(O)O)CS[C@@H]([N+](=O)[O-])C1	5.7

## C7H7F3O3 (±0.2 kcal/mol)

isomer	relative enthalpy (kcal/mol)
CC(=O)/C=C/C(=O)COC(F)(F)F	0.0
CC(=O)/C=C\C(=O)COC(F)(F)F	1.6

## C8H15N3O2S (±0.2 kcal/mol)

isomer	relative enthalpy (kcal/mol)
NC[C@H]1C[C@@]2(N)CCS[C@H]2[C@@H]1[N+](=O)[O-]	0.0
NC[C@H]1C[C@]2(N)CCS[C@@H]2[C@@H]1[N+](=O)[O-]	1.3
NC[C@H]1C[C@]2(N)CCS[C@H]2[C@@H]1[N+](=O)[O-]	6.6
NC[C@H]1C[C@]2(N)CCS[C@H]2[C@H]1[N+](=O)[O-]	13.7